**Bond dissociation enthalpies, computed (isolated molecules, 298.15 K, ±0.5 kcal/mol)**

**O=C(O)C=Cc1ccco1**

{"bond": "C-C", "radicals_formed": "[CH]=CC(=O)O + [c]1ccco1", "bond_dissociation_enthalpy_kcal_per_mol": 129.3}
{"bond": "C-H", "radicals_formed": "O=C(O)C=Cc1[c]cco1 + [H] (hydrogen atom)", "bond_dissociation_enthalpy_kcal_per_mol": 120.3}
{"bond": "C-H", "radicals_formed": "O=C(O)C=Cc1c[c]co1 + [H] (hydrogen atom)", "bond_dissociation_enthalpy_kcal_per_mol": 120.3}
{"bond": "C-H", "radicals_formed": "O=C(O)C=Cc1cc[c]o1 + [H] (hydrogen atom)", "bond_dissociation_enthalpy_kcal_per_mol": 119.9}
{"bond": "C-H", "radicals_formed": "O=C(O)[C]=Cc1ccco1 + [H] (hydrogen atom)", "bond_dissociation_enthalpy_kcal_per_mol": 114.5}
{"bond": "O-H", "radicals_formed": "[O]C(=O)C=Cc1ccco1 + [H] (hydrogen atom)", "bond_dissociation_enthalpy_kcal_per_mol": 109.7}
{"bond": "C-O", "radicals_formed": "O=[C]C=Cc1ccco1 + [OH] (hydroxyl radical)", "bond_dissociation_enthalpy_kcal_per_mol": 108.8}
{"bond": "C-H", "radicals_formed": "O=C(O)C=[C]c1ccco1 + [H] (hydrogen atom)", "bond_dissociation_enthalpy_kcal_per_mol": 108.2}
{"bond": "C-C", "radicals_formed": "O=[C]O + [CH]=Cc1ccco1", "bond_dissociation_enthalpy_kcal_per_mol": 107.8}

**O=C(O)C=Cc1cccs1**

{"bond": "C-C", "radicals_formed": "[CH]=CC(=O)O + [c]1cccs1", "bond_dissociation_enthalpy_kcal_per_mol": 125.1}
{"bond": "C-H", "radicals_formed": "O=C(O)C=Cc1cc[c]s1 + [H] (hydrogen atom)", "bond_dissociation_enthalpy_kcal_per_mol": 117.6}
{"bond": "C-H", "radicals_formed": "O=C(O)C=Cc1[c]ccs1 + [H] (hydrogen atom)", "bond_dissociation_enthalpy_kcal_per_mol": 116.0}
{"bond": "C-H", "radicals_formed": "O=C(O)C=Cc1c[c]cs1 + [H] (hydrogen atom)", "bond_dissociation_enthalpy_kcal_per_mol": 115.9}
{"bond": "C-H", "radicals_formed": "O=C(O)[C]=Cc1cccs1 + [H] (hydrogen atom)", "bond_dissociation_enthalpy_kcal_per_mol": 113.4}
{"bond": "O-H", "radicals_formed": "[O]C(=O)C=Cc1cccs1 + [H] (hydrogen atom)", "bond_dissociation_enthalpy_kcal_per_mol": 109.7}
{"bond": "C-O", "radicals_formed": "O=[C]C=Cc1cccs1 + [OH] (hydroxyl radical)", "bond_dissociation_enthalpy_kcal_per_mol": 108.6}
{"bond": "C-C", "radicals_formed": "O=[C]O + [CH]=Cc1cccs1", "bond_dissociation_enthalpy_kcal_per_mol": 106.6}
{"bond": "C-H", "radicals_formed": "O=C(O)C=[C]c1cccs1 + [H] (hydrogen atom)", "bond_dissociation_enthalpy_kcal_per_mol": 105.0}